Conformers (computed, isolated molecules, atoms numbered as in the SMILES, hydrogens last, ±0.1 kcal/mol):

C[P@](CC(C)(C)C)N(Cc1ccccn1)c1ccnnc1

conformer	shape	ΔE (kcal/mol)
1	C1-P2-C3-C4 174°; P2-C3-C4-C5 -180°; C1-P2-N8-C9 52°; P2-N8-C9-C10 -121°; N8-C9-C10-C11 24°	0.00
2	C1-P2-C3-C4 103°; P2-C3-C4-C5 64°; C1-P2-N8-C9 49°; P2-N8-C9-C10 -103°; N8-C9-C10-C11 -7°	1.26
3	C1-P2-C3-C4 103°; P2-C3-C4-C5 -176°; C1-P2-N8-C9 61°; P2-N8-C9-C10 109°; N8-C9-C10-C11 -1°	1.36
4	C1-P2-C3-C4 166°; P2-C3-C4-C5 177°; C1-P2-N8-C9 -129°; P2-N8-C9-C10 129°; N8-C9-C10-C11 -35°	2.48
5	C1-P2-C3-C4 170°; P2-C3-C4-C5 58°; C1-P2-N8-C9 60°; P2-N8-C9-C10 -75°; N8-C9-C10-C11 -51°	3.85

N[C@H](C=O)C(=O)OCCO

conformer	shape	ΔE (kcal/mol)
1	H11-N1-C2-C3 87°; N1-C2-C3-O4 -138°; N1-C2-C5-O6 20°; C2-C5-O7-C8 -168°; C5-O7-C8-C9 76°; hydrogen bond O10-H···O4 2.10 Å	0.00
2	H11-N1-C2-C3 -3°; N1-C2-C3-O4 -1°; N1-C2-C5-O6 11°; C2-C5-O7-C8 -175°; C5-O7-C8-C9 78°; hydrogen bond N1-H···O4 2.22 Å; hydrogen bond N1-H···O6 2.24 Å	2.37
3	H11-N1-C2-C3 -161°; N1-C2-C3-O4 -129°; N1-C2-C5-O6 22°; C2-C5-O7-C8 -176°; C5-O7-C8-C9 65°; hydrogen bond O10-H···O6 1.98 Å	2.53
4	H11-N1-C2-C3 116°; N1-C2-C3-O4 0°; N1-C2-C5-O6 10°; C2-C5-O7-C8 -176°; C5-O7-C8-C9 178°; hydrogen bond N1-H···O6 2.24 Å; hydrogen bond N1-H···O4 2.21 Å	2.72
5	H11-N1-C2-C3 -3°; N1-C2-C3-O4 1°; N1-C2-C5-O6 13°; C2-C5-O7-C8 -174°; C5-O7-C8-C9 80°; hydrogen bond N1-H···O4 2.21 Å; hydrogen bond N1-H···O6 2.25 Å	2.95

19
N[C@H](C=O)C(=O)OCCO conformer 1, 0.00 kcal/mol
N 0.658 -2.836 -0.676
C -0.208 -1.761 -0.247
C -1.005 -1.281 -1.459
O -1.232 -0.128 -1.727
C 0.510 -0.574 0.370
O 1.679 -0.342 0.198
O -0.338 0.179 1.067
C 0.151 1.477 1.472
C 0.154 2.421 0.290
O -1.126 2.549 -0.286
H 1.524 -2.441 -1.024
H 0.903 -3.427 0.104
H -0.947 -2.139 0.462
H -1.349 -2.106 -2.102
H 1.147 1.373 1.899
H -0.558 1.805 2.226
H 0.451 3.408 0.644
H 0.891 2.090 -0.445
H -1.305 1.733 -0.766

19
N[C@H](C=O)C(=O)OCCO conformer 2, 2.37 kcal/mol
N -1.639 -0.681 2.480
C -1.212 -0.963 1.138
C -0.063 -1.965 1.067
O 0.428 -2.451 2.053
C -0.787 0.289 0.393
O -0.624 1.365 0.907
O -0.600 0.021 -0.903
C -0.080 1.099 -1.699
C 1.403 1.267 -1.497
O 2.035 0.073 -1.926
H -1.104 -1.257 3.119
H -1.435 0.287 2.694
H -2.011 -1.412 0.533
H 0.277 -2.227 0.054
H -0.602 2.020 -1.448
H -0.291 0.809 -2.723
H 1.613 1.477 -0.447
H 1.726 2.125 -2.094
H 2.966 0.124 -1.703

19
N[C@H](C=O)C(=O)OCCO conformer 3, 2.53 kcal/mol
N 2.344 0.184 -1.784
C 1.370 0.838 -0.938
C 2.076 1.246 0.352
O 1.671 0.994 1.456
C 0.160 -0.007 -0.585
O 0.166 -1.215 -0.626
O -0.861 0.745 -0.206
C -2.055 0.058 0.246
C -1.850 -0.747 1.522
O -1.670 -2.126 1.300
H 2.033 0.175 -2.744
H 2.436 -0.783 -1.497
H 1.035 1.762 -1.414
H 3.026 1.775 0.178
H -2.756 0.871 0.406
H -2.416 -0.590 -0.551
H -1.017 -0.309 2.081
H -2.747 -0.658 2.131
H -0.944 -2.213 0.673

19
N[C@H](C=O)C(=O)OCCO conformer 4, 2.72 kcal/mol
N 0.491 3.170 0.364
C 0.772 1.762 0.386
C 1.860 1.349 -0.600
O 2.418 2.144 -1.311
C -0.464 0.921 0.117
O -1.518 1.358 -0.263
O -0.215 -0.371 0.348
C -1.298 -1.265 0.045
C -0.818 -2.662 0.309
O 0.165 -2.976 -0.660
H -0.460 3.312 0.050
H 1.107 3.614 -0.307
H 1.146 1.429 1.364
H 2.117 0.280 -0.603
H -2.153 -1.019 0.673
H -1.579 -1.143 -1.000
H -0.412 -2.723 1.321
H -1.677 -3.334 0.236
H 0.517 -3.846 -0.470

C=C[C@H](OC/C=C/Oc1ccccc1)C(=O)OC

conformer	shape	ΔE (kcal/mol)
1	C1-C2-C3-O4 -132°; C2-C3-O4-C5 178°; C3-O4-C5-C6 -63°; O4-C5-C6-C7 114°; C6-C7-O8-C9 -154°	0.00
2	C1-C2-C3-O4 -135°; C2-C3-O4-C5 179°; C3-O4-C5-C6 -63°; O4-C5-C6-C7 111°; C6-C7-O8-C9 -159°	0.08
3	C1-C2-C3-O4 0°; C2-C3-O4-C5 168°; C3-O4-C5-C6 -176°; O4-C5-C6-C7 -114°; C6-C7-O8-C9 -150°	0.39
4	C1-C2-C3-O4 -121°; C2-C3-O4-C5 171°; C3-O4-C5-C6 97°; O4-C5-C6-C7 15°; C6-C7-O8-C9 158°	0.62
5	C1-C2-C3-O4 -131°; C2-C3-O4-C5 174°; C3-O4-C5-C6 174°; O4-C5-C6-C7 -9°; C6-C7-O8-C9 -154°	1.26

C=C[C@H](OC/C=C\Oc1ccccc1)C(=O)OC

conformer	shape	ΔE (kcal/mol)
1	C1-C2-C3-O4 3°; C2-C3-O4-C5 177°; C3-O4-C5-C6 -60°; O4-C5-C6-C7 108°; C6-C7-O8-C9 -148°	0.00
2	C1-C2-C3-O4 -1°; C2-C3-O4-C5 170°; C3-O4-C5-C6 -62°; O4-C5-C6-C7 97°; C6-C7-O8-C9 166°	0.59
3	C1-C2-C3-O4 -135°; C2-C3-O4-C5 173°; C3-O4-C5-C6 -66°; O4-C5-C6-C7 99°; C6-C7-O8-C9 167°	1.42
4	C1-C2-C3-O4 1°; C2-C3-O4-C5 151°; C3-O4-C5-C6 63°; O4-C5-C6-C7 -108°; C6-C7-O8-C9 -154°	2.26
5	C1-C2-C3-O4 -132°; C2-C3-O4-C5 158°; C3-O4-C5-C6 65°; O4-C5-C6-C7 -110°; C6-C7-O8-C9 -153°	2.53

OCC/C=C/OCC1CC1

conformer	shape	ΔE (kcal/mol)
1	H11-O1-C2-C3 48°; O1-C2-C3-C4 -63°; C2-C3-C4-C5 110°; C4-C5-O6-C7 1°; C5-O6-C7-C8 -179°	0.00
2	H11-O1-C2-C3 -48°; O1-C2-C3-C4 63°; C2-C3-C4-C5 -110°; C4-C5-O6-C7 0°; C5-O6-C7-C8 179°	0.63
3	H11-O1-C2-C3 -46°; O1-C2-C3-C4 62°; C2-C3-C4-C5 -109°; C4-C5-O6-C7 -2°; C5-O6-C7-C8 -77°	0.92
4	H11-O1-C2-C3 -176°; O1-C2-C3-C4 63°; C2-C3-C4-C5 120°; C4-C5-O6-C7 2°; C5-O6-C7-C8 179°	1.44
5	H11-O1-C2-C3 61°; O1-C2-C3-C4 -180°; C2-C3-C4-C5 -115°; C4-C5-O6-C7 1°; C5-O6-C7-C8 178°	1.65

OCC/C=C\OCC1CC1

conformer	shape	ΔE (kcal/mol)
1	H11-O1-C2-C3 -24°; O1-C2-C3-C4 73°; C2-C3-C4-C5 -79°; C4-C5-O6-C7 -177°; C5-O6-C7-C8 -175°	0.00
2	H11-O1-C2-C3 71°; O1-C2-C3-C4 -74°; C2-C3-C4-C5 13°; C4-C5-O6-C7 -145°; C5-O6-C7-C8 73°	0.02
3	H11-O1-C2-C3 75°; O1-C2-C3-C4 -71°; C2-C3-C4-C5 8°; C4-C5-O6-C7 -160°; C5-O6-C7-C8 -176°	0.04
4	H11-O1-C2-C3 28°; O1-C2-C3-C4 -73°; C2-C3-C4-C5 82°; C4-C5-O6-C7 160°; C5-O6-C7-C8 -76°	0.24
5	H11-O1-C2-C3 73°; O1-C2-C3-C4 -69°; C2-C3-C4-C5 4°; C4-C5-O6-C7 -160°; C5-O6-C7-C8 -174°	0.86